Bond dissociation enthalpy by substituent (calculated, isolated molecules, 298.15 K, from a machine-learned potential, ±0.02 eV):

| substituent | molecule | product | bond dissociation enthalpy (eV) |
| --- | --- | --- | --- |
| tert-butyl | CN(CC(C)(C)C)C(=O)CC=O | C[N]CC(C)(C)C + O=[C]CC=O | 3.948 |
| carbamoyl | CN(CC(N)=O)C(=O)CC=O | C[N]CC(N)=O + O=[C]CC=O | 3.960 |
| trifluoromethyl | CN(CC(F)(F)F)C(=O)CC=O | C[N]CC(F)(F)F + O=[C]CC=O | 3.966 |
| cyano | CN(CC#N)C(=O)CC=O | C[N]CC#N + O=[C]CC=O | 3.982 |
| H | CN(C)C(=O)CC=O | C[N]C + O=[C]CC=O | 3.984 |
| methyl | CCN(C)C(=O)CC=O | CC[N]C + O=[C]CC=O | 3.986 |
| ethyl | CCCN(C)C(=O)CC=O | CCC[N]C + O=[C]CC=O | 3.990 |
| carboxy | CN(CC(=O)O)C(=O)CC=O | C[N]CC(=O)O + O=[C]CC=O | 3.991 |
| amino | CN(CN)C(=O)CC=O | C[N]CN + O=[C]CC=O | 3.992 |
| hydroxymethyl | CN(CCO)C(=O)CC=O | C[N]CCO + O=[C]CC=O | 3.993 |
| isopropyl | CC(C)CN(C)C(=O)CC=O | C[N]CC(C)C + O=[C]CC=O | 3.996 |
| acetoxy | CC(=O)OCN(C)C(=O)CC=O | C[N]COC(C)=O + O=[C]CC=O | 3.996 |
| cyclopropyl | CN(CC1CC1)C(=O)CC=O | C[N]CC1CC1 + O=[C]CC=O | 4.002 |
| aminomethyl | CN(CCN)C(=O)CC=O | C[N]CCN + O=[C]CC=O | 4.002 |
| dimethylamino | CN(C)CN(C)C(=O)CC=O | C[N]CN(C)C + O=[C]CC=O | 4.007 |
| fluoro | CN(CF)C(=O)CC=O | C[N]CF + O=[C]CC=O | 4.017 |
| formyl | CN(CC=O)C(=O)CC=O | C[N]CC=O + O=[C]CC=O | 4.017 |
| ethynyl | C#CCN(C)C(=O)CC=O | C#CC[N]C + O=[C]CC=O | 4.023 |
| chloro | CN(CCl)C(=O)CC=O | C[N]CCl + O=[C]CC=O | 4.026 |
| mercapto | CN(CS)C(=O)CC=O | C[N]CS + O=[C]CC=O | 4.028 |
| methylthio | CSCN(C)C(=O)CC=O | C[N]CSC + O=[C]CC=O | 4.035 |
| phenyl | CN(Cc1ccccc1)C(=O)CC=O | C[N]Cc1ccccc1 + O=[C]CC=O | 4.040 |
| acetyl | CC(=O)CN(C)C(=O)CC=O | C[N]CC(C)=O + O=[C]CC=O | 4.044 |
| hydroxy | CN(CO)C(=O)CC=O | C[N]CO + O=[C]CC=O | 4.046 |
| vinyl | C=CCN(C)C(=O)CC=O | C=CC[N]C + O=[C]CC=O | 4.049 |
| methoxy | COCN(C)C(=O)CC=O | C[N]COC + O=[C]CC=O | 4.049 |
| methylsulfonyl | CN(CS(C)(=O)=O)C(=O)CC=O | C[N]CS(C)(=O)=O + O=[C]CC=O | 4.055 |
| bromo | CN(CBr)C(=O)CC=O | C[N]CBr + O=[C]CC=O | 4.055 |
| methoxymethyl | COCCN(C)C(=O)CC=O | C[N]CCOC + O=[C]CC=O | 4.071 |
| benzyl | CN(CCc1ccccc1)C(=O)CC=O | C[N]CCc1ccccc1 + O=[C]CC=O | 4.081 |
| acetamido | CC(=O)NCN(C)C(=O)CC=O | C[N]CNC(C)=O + O=[C]CC=O | 4.101 |
| methoxycarbonyl | COC(=O)CN(C)C(=O)CC=O | C[N]CC(=O)OC + O=[C]CC=O | 4.114 |
| nitro | CN(C[N+](=O)[O-])C(=O)CC=O | C[N]C[N+](=O)[O-] + O=[C]CC=O | 4.119 |

| substituent | molecule | product | bond dissociation enthalpy (eV) |
| --- | --- | --- | --- |
| methyl | CCC(OC(C)=O)C(C)C | CCC(O[C]=O)C(C)C + [CH3] | 4.046 |
| isopropyl | CC(=O)OC(CC(C)C)C(C)C | [CH3] + CC(C)CC(O[C]=O)C(C)C | 4.051 |
| H | CC(=O)OC(C)C(C)C | [CH3] + CC(C)C(C)O[C]=O | 4.053 |
| silyl | CC(=O)OC(C[SiH3])C(C)C | [CH3] + CC(C)C(C[SiH3])O[C]=O | 4.055 |
| isopropenyl | C=C(C)CC(OC(C)=O)C(C)C | C=C(C)CC(O[C]=O)C(C)C + [CH3] | 4.081 |
| phenoxy | CC(=O)OC(COc1ccccc1)C(C)C | [CH3] + CC(C)C(COc1ccccc1)O[C]=O | 4.083 |